**Reaction enthalpies from bond strengths, computed (isolated molecules, 298.15 K, bond dissociation enthalpies in kJ/mol, ±3 kJ/mol)**

OCC1CC(Cc2ccccc2)CO1 + Cl → ClCC1CC(Cc2ccccc2)CO1 + O: ΔH -17.8 kJ/mol
  broken: C-O in OCC1CC(Cc2ccccc2)CO1 406.3, Cl-H in Cl 431.1
  formed: C-Cl in ClCC1CC(Cc2ccccc2)CO1 358.8, O-H in O 496.4